# Electron affinities of radicals, computed (gas phase, 298.15 K, ±0.02 eV)

| radical | anion | electron affinity (eV) |
| --- | --- | --- |
| [CH2]S(=O)c1ccc(C2CC2)o1 | [CH2-]S(=O)c1ccc(C2CC2)o1 | 1.991 |
| [CH2]S(=O)c1ccco1 | [CH2-]S(=O)c1ccco1 | 2.042 |
| [CH2]C(=O)c1ccc(SC)o1 | [CH2-]C(=O)c1ccc(SC)o1 | 2.204 |
| [CH2]S(=O)c1ccc(-c2ccc([N+](=O)[O-])cc2)o1 | [CH2-]S(=O)c1ccc(-c2ccc([N+](=O)[O-])cc2)o1 | 2.461 |
| CSc1ccc(C([O])=O)o1 | CSc1ccc(C(=O)[O-])o1 | 3.807 |